# Enthalpies of isomers, calculated (gas phase, 298.15 K)

## C8H14O3S (±0.02 eV)

isomer,ΔH relative to the lowest isomer listed (eV)
CC[C@@H]1CC[C@H](S(C)(=O)=O)C1=O,1.024
CSCOC(=O)OCC1CCC1,1.635
COCCOC(=S)CCC(C)=O,1.863
CS(=O)(=O)[C@@H]1C[C@H](C2CC2)CO1,2.382
CC(C)/C=C/C(=O)CS(C)(=O)=O,1.671
CC(C)(C)CC(=O)SCC(=O)O,0.000
OC[C@@H]1C[C@@H]2CCCO[C@]2(S)O1,1.207

## C12H11NO3 (±0.03 eV)

isomer,ΔH relative to the lowest isomer listed (eV)
COC(=O)c1nc(Cc2ccccc2)co1,0.152
CC(=O)Oc1nc(Cc2ccccc2)co1,0.000

## C6H15N3O2S (±0.02 eV)

isomer,ΔH relative to the lowest isomer listed (eV)
CS(=O)(=O)[C@@H]1CCN(CN)CN1,1.137
CN[C@@]1(S(N)(=O)=O)CCCNC1,0.749
NC[C@@]1(S(N)(=O)=O)CCCNC1,0.532
N[C@@H]1CCCC[C@@]1(N)S(N)(=O)=O,0.000

## C6H11NO (±0.008 eV)

isomer,ΔH relative to the lowest isomer listed (eV)
C=CC/C=N\CCO,0.113
C=CC/C=N/CCO,0.000

## C15H23NO3S (±0.04 eV)

isomer,ΔH relative to the lowest isomer listed (eV)
C#CN1CC[C@@H]2C[C@@]21S(=O)(=O)[C@H]1CC[C@H](COC)CC1,3.681
CSc1coc(CCC[C@@H]2C[C@H]3COCOC[C@H]3C2)n1,1.039
Cc1cccc([C@@H](C)[C@H]2CCCOCC2)c1S(N)(=O)=O,0.710
CC(C)(C)c1cccc(S(=O)(=O)N[C@@H]2CCC[C@H]2O)c1,0.000
COCCCOc1cncc(CO[C@@H]2CCCSC2)c1,1.548

## C8H12O3 (±0.02 eV)

isomer,ΔH relative to the lowest isomer listed (eV)
C#CCCC(=O)OCCCO,1.717
CC(=O)CCC(=O)CC(C)=O,0.000
CC(=O)C[C@@H](C=O)/C=C\CO,1.083

## C5H12N2 (±0.007 eV)

isomer,ΔH relative to the lowest isomer listed (eV)
CC/N=C\CCN,0.209
CC/N=C/CCN,0.000

## C10H18O2 (±0.02 eV)

isomer,ΔH relative to the lowest isomer listed (eV)
CCC(=O)/C=C/[C@@H](O)C(C)(C)C,0.462
COC(=O)C1CCCCCCC1,0.000